Esterification with methanol with CO by substituent (computed, isolated molecules, 298.15 K, machine-learned potential, ±0.5 kcal/mol)

{"substituent": "H", "molecule": "O=C(O)NCCO", "product": "COC(=O)NCCO + O", "reaction_enthalpy_kcal_per_mol": -4.3}
{"substituent": "ethynyl", "molecule": "C#CN(CCO)C(=O)O", "product": "C#CN(CCO)C(=O)OC + O", "reaction_enthalpy_kcal_per_mol": -5.3}
{"substituent": "ethyl", "molecule": "CCN(CCO)C(=O)O", "product": "CCN(CCO)C(=O)OC + O", "reaction_enthalpy_kcal_per_mol": -4.2}
{"substituent": "cyclopropyl", "molecule": "O=C(O)N(CCO)C1CC1", "product": "COC(=O)N(CCO)C1CC1 + O", "reaction_enthalpy_kcal_per_mol": -4.3}
{"substituent": "carbamoyl", "molecule": "NC(=O)N(CCO)C(=O)O", "product": "COC(=O)N(CCO)C(N)=O + O", "reaction_enthalpy_kcal_per_mol": -3.5}
{"substituent": "fluoro", "molecule": "O=C(O)N(F)CCO", "product": "COC(=O)N(F)CCO + O", "reaction_enthalpy_kcal_per_mol": -5.1}